# Calculated proton affinities of COC1(C=O)CC1 (gas phase, 298.15 K, ±1.8 kJ/mol)

ion formed: atom | proton affinity (kJ/mol)
COC1(C=[OH+])CC1: O | 834.5
C[OH+]C1(C=O)CC1: O | 808.0